## Calculated bonds broken and formed (gas phase, 298.15 K, bond dissociation enthalpies in kcal/mol, machine-learned potential, ±0.5 kcal/mol)

CC(=O)OC(N)C(=O)NC[N+](=O)[O-] + Br -> CBr + NC(OC=O)C(=O)NC[N+](=O)[O-]; broken C-C in CC(=O)OC(N)C(=O)NC[N+](=O)[O-] 95.5, Br-H in Br 87.2; formed C-Br in CBr 70.2, C-H in NC(OC=O)C(=O)NC[N+](=O)[O-] 99.5; ΔH 182.7 - 169.7 = 13.0 kcal/mol

C=CC(=O)CCC#N + S -> N#CCCC(=O)S + C=C; broken C-C in C=CC(=O)CCC#N 96.8, S-H in S 90.9; formed C-S in N#CCCC(=O)S 74.8, C-H in C=C 110.5; ΔH 187.7 - 185.3 = 2.4 kcal/mol